Computed acidities (isolated molecules, 298.15 K, ±2 kJ/mol):

CC(=O)c1ncco1:

{"ion_formed": "[CH2-]C(=O)c1ncco1", "atom": "C", "deprotonation_enthalpy_kj_per_mol": 1502.4}

CC(C)c1coc(N)n1:

{"ion_formed": "CC(C)c1coc([NH-])n1", "atom": "N", "deprotonation_enthalpy_kj_per_mol": 1494.1}

CC(C)c1coc(O)n1:

{"ion_formed": "CC(C)c1coc([O-])n1", "atom": "O", "deprotonation_enthalpy_kj_per_mol": 1397.4}

CC(C)c1coc(S)n1:

{"ion_formed": "CC(C)c1coc([S-])n1", "atom": "S", "deprotonation_enthalpy_kj_per_mol": 1385.3}